# Interaction energies, computed (isolated molecules, molecules kept rigid in the shapes that they have in contact, zero with the same shapes far apart, from a machine-learned potential, ±0.1 kcal/mol)

## O=C[C@@H](Br)C[SiH3] and aniline (Nc1ccccc1), C···C

distance (Å)  energy (kcal/mol)
2.77          -4.3
2.97          -7.3
3.17          -8.0
3.37          -7.6
3.57          -6.8
3.87          -5.4
4.17          -4.1
4.67          -2.6
5.17          -1.7
6.17          -0.8
7.17          -0.4
9.17          -0.2

## O=C(O)/C=C/F and formaldehyde (C=O), H···O

distance (Å)  energy (kcal/mol)
1.37          -2.1
1.57          -8.9
1.77          -10.4
1.97          -9.7
2.17          -8.3
2.47          -6.1
2.77          -4.4
3.27          -2.6
3.77          -1.7
4.77          -0.8
5.77          -0.4
7.77          -0.2

## N#CCCN=O and bromomethane (CBr), C···Br

distance (Å)  energy (kcal/mol)
3.20          -2.9
3.40          -4.6
3.60          -5.0
3.80          -4.8
4.00          -4.3
4.30          -3.4
4.60          -2.7
5.10          -1.7
5.60          -1.1
6.60          -0.5
7.60          -0.3
9.60          -0.1

## Fc1cncs1 and OC=O, N···H

distance (Å)  energy (kcal/mol)
1.38          -3.5
1.58          -11.1
1.78          -12.7
1.98          -11.8
2.18          -10.2
2.48          -7.5
2.78          -5.4
3.28          -3.2
3.78          -1.9
4.78          -0.8
5.78          -0.4
7.78          -0.1

## ethylene (C=C) and acrolein (C=CC=O), C···C

distance (Å)  energy (kcal/mol)
3.17          -0.8
3.37          -1.9
3.57          -2.2
3.77          -2.1
3.97          -1.8
4.27          -1.4
4.57          -1.0
5.07          -0.6
5.57          -0.4
6.57          -0.2
7.57          -0.1
9.57          0.0

## C=NCCCO and benzonitrile (N#Cc1ccccc1), C···N

distance (Å)  energy (kcal/mol)
2.84          -4.9
3.04          -6.5
3.24          -6.9
3.44          -6.6
3.64          -6.1
3.94          -5.1
4.24          -4.1
4.74          -2.9
5.24          -2.0
6.24          -1.1
7.24          -0.6
9.24          -0.3